Reaction enthalpies from bond strengths, calculated (gas phase, 298.15 K, bond dissociation enthalpies in kcal/mol, ±0.6 kcal/mol)

CC(=O)Oc1cscc1C(N)=O + C (methane) → CC(=O)Oc1cscc1C + NC=O (formamide); broken C-C in CC(=O)Oc1cscc1C(N)=O 105.2, C-H in C (methane) 104.7; formed C-C in CC(=O)Oc1cscc1C 107.9, C-H in NC=O (formamide) 93.8; ΔH 209.9 - 201.7 = 8.2 kcal/mol